# Effects of one substituent, calculated (gas phase, 298.15 K, from a machine-learned potential, ±0.02 eV)

## Bond dissociation enthalpy

substituent,molecule,product,bond dissociation enthalpy (eV)
vinyl,C=Cc1cccc2cc[nH]c12,C=Cc1cccc2[c]c[nH]c12 + [H],5.177
aminomethyl,NCc1cccc2cc[nH]c12,NCc1cccc2[c]c[nH]c12 + [H],5.189
cyclopropyl,c1cc(C2CC2)c2[nH]ccc2c1,[c]1c[nH]c2c(C3CC3)cccc12 + [H],5.192
dimethylamino,CN(C)c1cccc2cc[nH]c12,CN(C)c1cccc2[c]c[nH]c12 + [H],5.193
methylthio,CSc1cccc2cc[nH]c12,CSc1cccc2[c]c[nH]c12 + [H],5.193
benzyl,c1ccc(Cc2cccc3cc[nH]c23)cc1,[c]1c[nH]c2c(Cc3ccccc3)cccc12 + [H],5.193
isopropyl,CC(C)c1cccc2cc[nH]c12,CC(C)c1cccc2[c]c[nH]c12 + [H],5.195
hydroxymethyl,OCc1cccc2cc[nH]c12,OCc1cccc2[c]c[nH]c12 + [H],5.195
H,c1ccc2[nH]ccc2c1,[c]1c[nH]c2ccccc12 + [H],5.195
acetamido,CC(=O)Nc1cccc2cc[nH]c12,CC(=O)Nc1cccc2[c]c[nH]c12 + [H],5.200
chloro,Clc1cccc2cc[nH]c12,Clc1cccc2[c]c[nH]c12 + [H],5.205
trifluoromethyl,FC(F)(F)c1cccc2cc[nH]c12,FC(F)(F)c1cccc2[c]c[nH]c12 + [H],5.218

substituent,molecule,product,bond dissociation enthalpy (eV)
phenyl,O=[N+]([O-])N1CCN(c2ccccc2)CC1,O=[N+]([O-])N1C[CH]N(c2ccccc2)CC1 + [H],3.990
vinyl,C=CN1CCN([N+](=O)[O-])CC1,C=CN1[CH]CN([N+](=O)[O-])CC1 + [H],4.036
H,O=[N+]([O-])N1CCNCC1,O=[N+]([O-])N1C[CH]NCC1 + [H],4.039
aminomethyl,NCN1CCN([N+](=O)[O-])CC1,NCN1[CH]CN([N+](=O)[O-])CC1 + [H],4.040
acetyl,CC(=O)N1CCN([N+](=O)[O-])CC1,CC(=O)N1[CH]CN([N+](=O)[O-])CC1 + [H],4.046
ethyl,CCN1CCN([N+](=O)[O-])CC1,CCN1[CH]CN([N+](=O)[O-])CC1 + [H],4.049
hydroxymethyl,O=[N+]([O-])N1CCN(CO)CC1,O=[N+]([O-])N1C[CH]N(CO)CC1 + [H],4.067
formyl,O=CN1CCN([N+](=O)[O-])CC1,O=CN1[CH]CN([N+](=O)[O-])CC1 + [H],4.099
ethynyl,C#CN1CCN([N+](=O)[O-])CC1,C#CN1[CH]CN([N+](=O)[O-])CC1 + [H],4.106
mercapto,O=[N+]([O-])N1CCN(S)CC1,O=[N+]([O-])N1C[CH]N(S)CC1 + [H],4.116
methoxy,CON1CCN([N+](=O)[O-])CC1,CON1[CH]CN([N+](=O)[O-])CC1 + [H],4.177
hydroxy,O=[N+]([O-])N1CCN(O)CC1,O=[N+]([O-])N1C[CH]N(O)CC1 + [H],4.186

## Proton affinity

substituent,molecule,product,proton affinity (eV)
cyano,CC1CCN(C#N)C1,CC1CC[NH+](C#N)C1,8.437
nitro,CC1CCN([N+](=O)[O-])C1,CC1CC[NH+]([N+](=O)[O-])C1,8.574
bromo,CC1CCN(Br)C1,CC1CC[NH+](Br)C1,9.385
hydroxy,CC1CCN(O)C1,CC1CC[NH+](O)C1,9.498
vinyl,C=CN1CCC(C)C1,C=C[NH+]1CCC(C)C1,9.676
acetoxy,CC(=O)ON1CCC(C)C1,CC(=O)O[NH+]1CCC(C)C1,9.776
amino,CC1CCN(N)C1,CC1CC[NH+](N)C1,9.808
phenyl,CC1CCN(c2ccccc2)C1,CC1CC[NH+](c2ccccc2)C1,9.814
hydroxymethyl,CC1CCN(CO)C1,CC1CC[NH+](CO)C1,9.924
methyl,CC1CCN(C)C1,CC1CC[NH+](C)C1,10.024
cyclopropyl,CC1CCN(C2CC2)C1,CC1CC[NH+](C2CC2)C1,10.026
dimethylamino,CC1CCN(N(C)C)C1,CC1CC[NH+](N(C)C)C1,10.074